# Proton affinities, computed (gas phase, 298.15 K, ±0.6 kcal/mol)

## c1cc(NCc2nncc3c4c(ccc23)CC4)ccn1

ion formed: atom | proton affinity (kcal/mol)
c1cc(NCc2nncc3c4c(ccc23)CC4)cc[nH+]1: N | 244.6
c1cc(NCc2[nH+]ncc3c4c(ccc23)CC4)ccn1: N | 234.7
c1cc(NCc2n[nH+]cc3c4c(ccc23)CC4)ccn1: N | 228.0
c1cc([NH2+]Cc2nncc3c4c(ccc23)CC4)ccn1: N | 221.6

## COP(=O)(CC(=O)OC[N+](=O)[O-])OC

COP(=[OH+])(CC(=O)OC[N+](=O)[O-])OC: O | 215.2